Computed heats of reaction (gas phase, 298.15 K, ±1.7 kJ/mol)

reaction: type, heat of reaction (kJ/mol)
C#C + CC ⇌ C#CC + C: reverse of the exchange of groups with methane, -32.3
C=CC ⇌ C#CC + [H][H]: reverse of the hydrogenation of the C#C bond to C=C, 165.6
C#CCCl + Cl ⇌ C#CC + ClCl: reverse of the chlorination of a saturated carbon, 97.5
C#CC=C ⇌ C#CC#C + [H][H]: reverse of the hydrogenation of the C#C bond to C=C, 169.4
C#C + C#CC ⇌ C#CC#C + C: reverse of the exchange of groups with methane, -28.7
C#CC#CCCl + Cl ⇌ C#CC#CC + ClCl: reverse of the chlorination of a saturated carbon, 95.8
C#C + CC#CC ⇌ C#CC#CC + C: reverse of the exchange of groups with methane, -37.5
C=CC#CC ⇌ C#CC#CC + [H][H]: reverse of the hydrogenation of the C#C bond to C=C, 163.7
C#CC=CC ⇌ C#CC#CC + [H][H]: reverse of the hydrogenation of the C#C bond to C=C, 159.8